Proton affinities of NCc1cccc2ccc(C(F)(F)F)cc12 (calculated, gas phase, 298.15 K, ±0.6 kcal/mol):

ion formed	atom	proton affinity (kcal/mol)
[NH3+]Cc1cccc2ccc(C(F)(F)F)cc12	N	218.6